Reaction enthalpies from bond strengths, calculated (isolated molecules, 298.15 K, bond dissociation enthalpies in kJ/mol, from a machine-learned potential, ±3 kJ/mol)

COC(=O)CNC(=O)C(N)c1ccccc1 + N (ammonia) -> NCNC(=O)C(N)c1ccccc1 + COC=O (methyl formate): ΔH 50.3 kJ/mol
  broken: C-C in COC(=O)CNC(=O)C(N)c1ccccc1 362.4, N-H in N (ammonia) 448.6
  formed: C-N in NCNC(=O)C(N)c1ccccc1 344.8, C-H in COC=O (methyl formate) 415.9

COC(N)C(=O)NCC1CC1 + CCl (chloromethane) -> C (methane) + COC(N)C(=O)NC(Cl)C1CC1: ΔH -30.6 kJ/mol
  broken: H-C in COC(N)C(=O)NCC1CC1 385.7, C-Cl in CCl (chloromethane) 349.7
  formed: H-C in C (methane) 438.0, C-Cl in COC(N)C(=O)NC(Cl)C1CC1 328.0